## Proton affinities (computed, gas phase, 298.15 K, ±2 kJ/mol)

### COC(CN(C)C)=NCO

| ion formed | atom | proton affinity (kJ/mol) |
| --- | --- | --- |
| COC(C[NH+](C)C)=NCO | N | 973.5 |
| COC(CN(C)C)=[NH+]CO | N | 964.7 |

### COC(CN(C)C)=NCc1ccc(C)cc1

| ion formed | atom | proton affinity (kJ/mol) |
| --- | --- | --- |
| COC(CN(C)C)=[NH+]Cc1ccc(C)cc1 | N | 1003.0 |
| COC(C[NH+](C)C)=NCc1ccc(C)cc1 | N | 982.2 |

### COC(CN(C)C)=NCc1cccs1

| ion formed | atom | proton affinity (kJ/mol) |
| --- | --- | --- |
| COC(CN(C)C)=[NH+]Cc1cccs1 | N | 996.0 |
| COC(C[NH+](C)C)=NCc1cccs1 | N | 975.2 |

### COC(CN)=NCF

| ion formed | atom | proton affinity (kJ/mol) |
| --- | --- | --- |
| COC(CN)=[NH+]CF | N | 955.3 |
| COC(C[NH3+])=NCF | N | 917.2 |